## Computed conformers of O=C(O)[C@H]1CCCC[C@@H]1c1ccccc1 (isolated molecules, atoms numbered as in the SMILES, hydrogens last, from a machine-learned potential, ±0.4 kJ/mol)

conformer,shape,ΔE (kJ/mol)
1,O1-C2-O3-H16 0°; O1-C2-C4-C5 -74°; C8-C9-C10-C11 121°; C2 on C4 equatorial; C10 on C9 equatorial,0.00
2,O1-C2-O3-H16 0°; O1-C2-C4-C5 -130°; C8-C9-C10-C11 -2°; C2 on C4 axial; C10 on C9 axial,14.46
3,O1-C2-O3-H16 -171°; O1-C2-C4-C5 -21°; C8-C9-C10-C11 -59°; C2 on C4 equatorial; C10 on C9 equatorial,16.36
4,O1-C2-O3-H16 0°; O1-C2-C4-C5 -5°; C8-C9-C10-C11 100°; C2 on C4 axial; C10 on C9 axial,21.99